Computed bonds broken and formed (gas phase, 298.15 K, bond dissociation enthalpies in kJ/mol, from a machine-learned potential, ±2 kJ/mol):

CC(=O)C1CCCCC1Cl + hydrogen chloride, Cl -> CC(=O)C1C(Cl)CCCC1Cl + hydrogen, [H][H]; broken C-H in CC(=O)C1CCCCC1Cl 417.6, Cl-H in hydrogen chloride, Cl 431.1; formed C-Cl in CC(=O)C1C(Cl)CCCC1Cl 359.9, H-H in hydrogen, [H][H] 435.4; ΔH 848.7 - 795.3 = 53.4 kJ/mol